**Proton affinities of CCc1nccc(CO)n1 (computed, gas phase, 298.15 K, machine-learned potential, ±0.5 kcal/mol)**

ion formed: atom | proton affinity (kcal/mol)
CCc1nccc(CO)[nH+]1: N | 224.2
CCc1nc(CO)cc[nH+]1: N | 222.4